## Computed bond dissociation enthalpy by substituent (isolated molecules, 298.15 K, ±0.5 kcal/mol)

substituent,molecule,product,bond dissociation enthalpy (kcal/mol)
fluoro,COCNS(=O)(=O)CF,[CH2]OC + [NH]S(=O)(=O)CF,93.4
ethyl,CCCS(=O)(=O)NCOC,CCCS([NH])(=O)=O + [CH2]OC,88.7
mercapto,COCNS(=O)(=O)CS,[CH2]OC + [NH]S(=O)(=O)CS,91.8
amino,COCNS(=O)(=O)CN,[CH2]OC + [NH]S(=O)(=O)CN,90.0
cyclopropyl,COCNS(=O)(=O)CC1CC1,[CH2]OC + [NH]S(=O)(=O)CC1CC1,89.3
dimethylamino,COCNS(=O)(=O)CN(C)C,[CH2]OC + CN(C)CS([NH])(=O)=O,91.3
acetyl,COCNS(=O)(=O)CC(C)=O,[CH2]OC + CC(=O)CS([NH])(=O)=O,92.0
ethynyl,C#CCS(=O)(=O)NCOC,C#CCS([NH])(=O)=O + [CH2]OC,91.6
acetamido,COCNS(=O)(=O)CNC(C)=O,[CH2]OC + CC(=O)NCS([NH])(=O)=O,90.8
isopropyl,COCNS(=O)(=O)CC(C)C,[CH2]OC + CC(C)CS([NH])(=O)=O,89.0
carbamoyl,COCNS(=O)(=O)CC(N)=O,[CH2]OC + [NH]S(=O)(=O)CC(N)=O,92.8
hydroxymethyl,COCNS(=O)(=O)CCO,[CH2]OC + [NH]S(=O)(=O)CCO,89.3